**Acidities (computed, gas phase, 298.15 K, machine-learned potential, ±2 kJ/mol)**

CC(=O)NC1CCC1OC(C)=O

ion formed,atom,deprotonation enthalpy (kJ/mol)
CC(=O)[N-]C1CCC1OC(C)=O,N,1489
[CH2-]C(=O)OC1CCC1NC(C)=O,C,1503
[CH2-]C(=O)NC1CCC1OC(C)=O,C,1573

CC(C)C1CCC1C#N

ion formed,atom,deprotonation enthalpy (kJ/mol)
CC(C)C1CC[C-]1C#N,C,1566

CC(C)C1CCC1CN

ion formed,atom,deprotonation enthalpy (kJ/mol)
CC(C)C1CCC1C[NH-],N,1646